## Computed conformers (gas phase, atoms numbered as in the SMILES, hydrogens last, ±0.1 kcal/mol)

### C[C@@H](CO)[S@](C)=O

conformer: shape | relative energy (kcal/mol)
1: C1-C2-C3-O4 -166°; C2-C3-O4-H14 -55°; C1-C2-S5-C6 -56°; hydrogen bond O4-H···O7 1.92 Å | 0.00
2: C1-C2-C3-O4 49°; C2-C3-O4-H14 54°; C1-C2-S5-C6 48°; hydrogen bond O4-H···O7 1.98 Å | 0.05
3: C1-C2-C3-O4 -172°; C2-C3-O4-H14 -70°; C1-C2-S5-C6 69° | 2.06
4: C1-C2-C3-O4 49°; C2-C3-O4-H14 173°; C1-C2-S5-C6 -58° | 2.58
5: C1-C2-C3-O4 -174°; C2-C3-O4-H14 -157°; C1-C2-S5-C6 58° | 2.82

### NS(=O)(=O)[C@@H]1CC[C@@H]2C[C@@H](F)S[C@@H]2S1

1: H15-N1-S2-O3 -121°; N1-S2-C5-C6 -173°; S2 on C5 equatorial; C9 on C8 axial; S12 on C13 equatorial | 0.00
2: H15-N1-S2-O3 -12°; N1-S2-C5-C6 60°; S2 on C5 equatorial; C9 on C8 axial; S12 on C13 equatorial | 0.22
3: H15-N1-S2-O3 1°; N1-S2-C5-C6 173° | 0.82
4: H15-N1-S2-O3 -177°; N1-S2-C5-C6 170° | 1.23
5: H15-N1-S2-O3 -1°; N1-S2-C5-C6 -65°; S2 on C5 equatorial; C9 on C8 axial; S12 on C13 equatorial | 1.26

### NS(=O)(=O)[C@@H]1CC[C@@H]2C[C@@H](F)S[C@H]2S1

1: H15-N1-S2-O3 55°; N1-S2-C5-C6 -175°; S2 on C5 axial; C9 on C8 equatorial; S12 on C13 equatorial | 0.00
2: H15-N1-S2-O3 -5°; N1-S2-C5-C6 -56°; S2 on C5 axial; C9 on C8 equatorial; S12 on C13 equatorial | 2.26
3: H15-N1-S2-O3 -16°; N1-S2-C5-C6 81°; S2 on C5 axial; C9 on C8 equatorial; S12 on C13 equatorial | 3.20
4: H15-N1-S2-O3 10°; N1-S2-C5-C6 171° | 6.24
5: H15-N1-S2-O3 -45°; N1-S2-C5-C6 168° | 6.75

### NS(=O)(=O)[C@@H]1CC[C@@H]2C[C@H](F)S[C@@H]2S1

1: H15-N1-S2-O3 180°; N1-S2-C5-C6 68° | 0.00
2: H15-N1-S2-O3 -9°; N1-S2-C5-C6 63° | 1.26
3: H15-N1-S2-O3 141°; N1-S2-C5-C6 180° | 1.87
4: H15-N1-S2-O3 -125°; N1-S2-C5-C6 174° | 1.92
5: H15-N1-S2-O3 -176°; N1-S2-C5-C6 176° | 2.62

### C#CCc1cccc(/C=C\NC(C)=O)c1

1: C2-C3-C4-C5 -153°; C7-C8-C9-C10 142°; C9-C10-N11-C12 -179°; C10-N11-C12-C13 176° | 0.00
2: C2-C3-C4-C5 171°; C7-C8-C9-C10 42°; C9-C10-N11-C12 179°; C10-N11-C12-C13 -176° | 1.10
3: C2-C3-C4-C5 117°; C7-C8-C9-C10 -42°; C9-C10-N11-C12 -180°; C10-N11-C12-C13 177° | 1.55
4: C2-C3-C4-C5 96°; C7-C8-C9-C10 42°; C9-C10-N11-C12 179°; C10-N11-C12-C13 -177° | 1.67
5: C2-C3-C4-C5 93°; C7-C8-C9-C10 -90°; C9-C10-N11-C12 179°; C10-N11-C12-C13 178° | 2.74

### CN[C@@]1(SC)[C@@H](NC(=O)C[P@](C)COC(F)(F)F)C[C@@H]1S

1: C1-N2-C3-S4 -50°; N2-C3-S4-C5 91°; C3-C6-N7-C8 -99°; C6-N7-C8-O9 -1°; N7-C8-C10-P11 107° | 0.00
2: C1-N2-C3-S4 99°; N2-C3-S4-C5 -51°; C3-C6-N7-C8 165°; C6-N7-C8-O9 0°; N7-C8-C10-P11 96°; hydrogen bond N7-H···N2 2.15 Å | 0.03
3: C1-N2-C3-S4 72°; N2-C3-S4-C5 52°; C3-C6-N7-C8 -101°; C6-N7-C8-O9 6°; N7-C8-C10-P11 100° | 0.81
4: C1-N2-C3-S4 73°; N2-C3-S4-C5 171°; C3-C6-N7-C8 -169°; C6-N7-C8-O9 -6°; N7-C8-C10-P11 -95°; hydrogen bond N7-H···N2 2.18 Å | 1.27
5: C1-N2-C3-S4 75°; N2-C3-S4-C5 171°; C3-C6-N7-C8 175°; C6-N7-C8-O9 0°; N7-C8-C10-P11 122°; hydrogen bond N7-H···N2 2.17 Å | 2.01